**Acidities, computed (isolated molecules, 298.15 K, from a machine-learned potential, ±2 kJ/mol)**

C#CC1CC(C(N)=O)C(=O)O1

ion formed: atom, deprotonation enthalpy (kJ/mol)
- C#CC1C[C-](C(N)=O)C(=O)O1: C, 1416
- C#CC1CC(C([NH-])=O)C(=O)O1: N, 1462
- [C-]#CC1CC(C(N)=O)C(=O)O1: C, 1513

CC(=O)CC(=O)ON=C[N+](=O)[O-]

- CC(=O)[CH-]C(=O)ON=C[N+](=O)[O-]: C, 1366
- [CH2-]C(=O)CC(=O)ON=C[N+](=O)[O-]: C, 1476

CN(C)c1ccc2cc(CN)oc2c1

- CN(C)c1ccc2cc(C[NH-])oc2c1: N, 1625

O=[N+]([O-])C(Cc1cncs1)S(=O)(=O)c1ccnc(CO)c1

- O=[N+]([O-])[C-](Cc1cncs1)S(=O)(=O)c1ccnc(CO)c1: C, 1327
- O=[N+]([O-])C(Cc1cncs1)S(=O)(=O)c1ccnc(C[O-])c1: O, 1482

CCCCN

- CCCC[NH-]: N, 1660

CC(C)CNc1cccc(S(C)(=O)=O)c1

- CC(C)C[N-]c1cccc(S(C)(=O)=O)c1: N, 1467
- [CH2-]S(=O)(=O)c1cccc(NCC(C)C)c1: C, 1531

CC(=O)OCC(CC=O)C(C)=O

- CC(=O)OCC([CH-]C=O)C(C)=O: C, 1461
- CC(=O)OC[C-](CC=O)C(C)=O: C, 1477
- [CH2-]C(=O)C(CC=O)COC(C)=O: C, 1489
- [CH2-]C(=O)OCC(CC=O)C(C)=O: C, 1514